Conformers of COc1c[nH]c2cc(OC(C)=O)ccc12 (computed, gas phase, atoms numbered as in the SMILES, hydrogens last, ±0.4 kJ/mol)

conformer: shape | energy above the lowest (kJ/mol)
- 1: C1-O2-C3-C4 1°; C7-C8-O9-C10 -54°; C8-O9-C10-C11 -179° | 0.00
- 2: C1-O2-C3-C4 -107°; C7-C8-O9-C10 62°; C8-O9-C10-C11 179° | 8.57
- 3: C1-O2-C3-C4 -108°; C7-C8-O9-C10 -59°; C8-O9-C10-C11 180° | 8.82
- 4: C1-O2-C3-C4 -108°; C7-C8-O9-C10 107°; C8-O9-C10-C11 180° | 8.90
- 5: C1-O2-C3-C4 0°; C7-C8-O9-C10 -95°; C8-O9-C10-C11 1° | 13.39